# Reaction energies (computed, isolated molecules, 298.15 K, from a machine-learned potential, ±3 kJ/mol)

reaction: type; heat of reaction (kJ/mol)
C=Cc1cc(Br)nc(C(=O)OC)n1 + hydrogen chloride, Cl ⇌ COC(=O)c1nc(Br)cc(C(C)Cl)n1: addition of hydrogen chloride to the C=C bond; -56
C=Cc1cc(Br)nc(C(=O)OC)n1 + 1,3-butadiene, C=CC=C ⇌ COC(=O)c1nc(Br)cc(C2CC=CCC2)n1: Diels-Alder reaction with 1,3-butadiene; -161